Computed bonds broken and formed (isolated molecules, 298.15 K, bond dissociation enthalpies in kJ/mol, machine-learned potential, ±2 kJ/mol)

O=[N+]([O-])C1CCCC1Br + F -> FC1CCCC1Br + O=[NH+][O-]
Broken: C-N in O=[N+]([O-])C1CCCC1Br 229.7, F-H in F 570.3
Formed: C-F in FC1CCCC1Br 455.5, N-H in O=[NH+][O-] 294.5
ΔH = 800.0 - 750.0 = 50.0 kJ/mol

COC(=O)COC(=O)C(O)N(C)C + C -> COC(=O)COC(=O)C(C)O + CNC
Broken: C-N in COC(=O)COC(=O)C(O)N(C)C 285.0, C-H in C 438.0
Formed: C-C in COC(=O)COC(=O)C(C)O 320.9, N-H in CNC 392.6
ΔH = 723.0 - 713.5 = 9.5 kJ/mol

C=COC(=O)Cc1ccc(F)cc1 + OO -> C=COC(=O)CO + Oc1ccc(F)cc1
Broken: C-C in C=COC(=O)Cc1ccc(F)cc1 412.6, O-O in OO 209.5
Formed: C-O in C=COC(=O)CO 377.6, C-O in Oc1ccc(F)cc1 464.7
ΔH = 622.1 - 842.3 = -220.2 kJ/mol